Tautomers, computed (gas phase, 298.15 K, ±1.2 kJ/mol)

tautomer A: tautomer B, ΔH (A to B) (kJ/mol), ΔG (A to B) (kJ/mol)
COC(=O)CC(C)CO: COC(O)=CC(C)CO, 109.7, 108.1
CCC(C)C=O: CCC(C)=CO, 31.6, 30.2
NCCC(=O)Cl: NCC=C(O)Cl, 64.8, 68.0